Conformers, calculated (gas phase, atoms numbered as in the SMILES, hydrogens last, ±0.1 kcal/mol):

OC[C@H]1CCO[C@H]1C#C[C@H]1C[C@@H](OC(F)(F)F)[C@H](O)O1

{"conformer": "1", "shape": "H21-O1-C2-C3 79°; O1-C2-C3-C4 -176°; C11-C12-O13-C14 -99°; C12-O13-C14-F15 177°; C12-C18-O19-H35 -172°", "energy_above_the_lowest_kcal_per_mol": 0.00}
{"conformer": "2", "shape": "H21-O1-C2-C3 -67°; O1-C2-C3-C4 -179°; C11-C12-O13-C14 -97°; C12-O13-C14-F15 -62°; C12-C18-O19-H35 -170°", "energy_above_the_lowest_kcal_per_mol": 0.75}
{"conformer": "3", "shape": "H21-O1-C2-C3 -69°; O1-C2-C3-C4 66°; C11-C12-O13-C14 -97°; C12-O13-C14-F15 178°; C12-C18-O19-H35 -172°", "energy_above_the_lowest_kcal_per_mol": 1.07}
{"conformer": "4", "shape": "H21-O1-C2-C3 -51°; O1-C2-C3-C4 -49°; C11-C12-O13-C14 -89°; C12-O13-C14-F15 -63°; C12-C18-O19-H35 -174°; hydrogen bond O1-H···O6 2.21 Å", "energy_above_the_lowest_kcal_per_mol": 1.78}
{"conformer": "5", "shape": "H21-O1-C2-C3 74°; O1-C2-C3-C4 62°; C11-C12-O13-C14 -94°; C12-O13-C14-F15 -65°; C12-C18-O19-H35 -173°", "energy_above_the_lowest_kcal_per_mol": 3.04}

OC[C@H]1CCO[C@H]1C#C[C@@H]1C[C@H](OC(F)(F)F)[C@H](O)O1

{"conformer": "1", "shape": "H21-O1-C2-C3 57°; O1-C2-C3-C4 166°; C11-C12-O13-C14 160°; C12-O13-C14-F15 176°; C12-C18-O19-H35 -177°; hydrogen bond O19-H···O1 2.26 Å", "energy_above_the_lowest_kcal_per_mol": 0.00}
{"conformer": "2", "shape": "H21-O1-C2-C3 92°; O1-C2-C3-C4 165°; C11-C12-O13-C14 86°; C12-O13-C14-F15 -177°; C12-C18-O19-H35 50°; hydrogen bond O1-H···O19 2.05 Å", "energy_above_the_lowest_kcal_per_mol": 1.71}
{"conformer": "3", "shape": "H21-O1-C2-C3 95°; O1-C2-C3-C4 162°; C11-C12-O13-C14 152°; C12-O13-C14-F15 177°; C12-C18-O19-H35 43°; hydrogen bond O1-H···O19 2.06 Å; hydrogen bond O19-H···O13 2.26 Å", "energy_above_the_lowest_kcal_per_mol": 1.80}
{"conformer": "4", "shape": "H21-O1-C2-C3 -53°; O1-C2-C3-C4 -49°; C11-C12-O13-C14 99°; C12-O13-C14-F15 63°; C12-C18-O19-H35 -51°; hydrogen bond O1-H···O6 2.22 Å", "energy_above_the_lowest_kcal_per_mol": 2.41}
{"conformer": "5", "shape": "H21-O1-C2-C3 -70°; O1-C2-C3-C4 -176°; C11-C12-O13-C14 162°; C12-O13-C14-F15 56°; C12-C18-O19-H35 -175°", "energy_above_the_lowest_kcal_per_mol": 2.62}

OC[C@H]1CCO[C@H]1C#C[C@@H]1C[C@H](OC(F)(F)F)[C@@H](O)O1

{"conformer": "1", "shape": "H21-O1-C2-C3 -80°; O1-C2-C3-C4 -43°; C11-C12-O13-C14 154°; C12-O13-C14-F15 -64°; C12-C18-O19-H35 176°", "energy_above_the_lowest_kcal_per_mol": 0.00}
{"conformer": "2", "shape": "H21-O1-C2-C3 -55°; O1-C2-C3-C4 -49°; C11-C12-O13-C14 152°; C12-O13-C14-F15 57°; C12-C18-O19-H35 172°; hydrogen bond O1-H···O6 2.27 Å", "energy_above_the_lowest_kcal_per_mol": 1.72}
{"conformer": "3", "shape": "H21-O1-C2-C3 175°; O1-C2-C3-C4 60°; C11-C12-O13-C14 100°; C12-O13-C14-F15 -57°; C12-C18-O19-H35 171°", "energy_above_the_lowest_kcal_per_mol": 2.90}
{"conformer": "4", "shape": "H21-O1-C2-C3 61°; O1-C2-C3-C4 168°; C11-C12-O13-C14 151°; C12-O13-C14-F15 -64°; C12-C18-O19-H35 173°", "energy_above_the_lowest_kcal_per_mol": 3.45}
{"conformer": "5", "shape": "H21-O1-C2-C3 178°; O1-C2-C3-C4 61°; C11-C12-O13-C14 151°; C12-O13-C14-F15 177°; C12-C18-O19-H35 172°", "energy_above_the_lowest_kcal_per_mol": 4.60}

CC(=O)OC[C@H](N=O)c1ccc(N)cc1

{"conformer": "1", "shape": "C1-C2-O4-C5 178°; C2-O4-C5-C6 -79°; O4-C5-C6-N7 -60°; C5-C6-N7-O8 112°; C5-C6-C9-C10 -111°", "energy_above_the_lowest_kcal_per_mol": 0.00}
{"conformer": "2", "shape": "C1-C2-O4-C5 178°; C2-O4-C5-C6 -80°; O4-C5-C6-N7 -61°; C5-C6-N7-O8 113°; C5-C6-C9-C10 66°", "energy_above_the_lowest_kcal_per_mol": 0.06}
{"conformer": "3", "shape": "C1-C2-O4-C5 -179°; C2-O4-C5-C6 178°; O4-C5-C6-N7 -65°; C5-C6-N7-O8 129°; C5-C6-C9-C10 57°", "energy_above_the_lowest_kcal_per_mol": 0.51}
{"conformer": "4", "shape": "C1-C2-O4-C5 -179°; C2-O4-C5-C6 71°; O4-C5-C6-N7 171°; C5-C6-N7-O8 -7°; C5-C6-C9-C10 67°", "energy_above_the_lowest_kcal_per_mol": 1.43}
{"conformer": "5", "shape": "C1-C2-O4-C5 180°; C2-O4-C5-C6 73°; O4-C5-C6-N7 173°; C5-C6-N7-O8 -8°; C5-C6-C9-C10 -121°", "energy_above_the_lowest_kcal_per_mol": 1.48}

OC[SiH2]OCC1CCC1

{"conformer": "1", "shape": "H10-O1-C2-Si3 -47°; O1-C2-Si3-O4 49°; C2-Si3-O4-C5 -174°; Si3-O4-C5-C6 -178°; O4-C5-C6-C7 -53°", "energy_above_the_lowest_kcal_per_mol": 0.00}
{"conformer": "2", "shape": "H10-O1-C2-Si3 -178°; O1-C2-Si3-O4 -63°; C2-Si3-O4-C5 71°; Si3-O4-C5-C6 172°; O4-C5-C6-C7 -54°", "energy_above_the_lowest_kcal_per_mol": 0.18}
{"conformer": "3", "shape": "H10-O1-C2-Si3 -47°; O1-C2-Si3-O4 48°; C2-Si3-O4-C5 -175°; Si3-O4-C5-C6 -179°; O4-C5-C6-C7 172°", "energy_above_the_lowest_kcal_per_mol": 0.22}
{"conformer": "4", "shape": "H10-O1-C2-Si3 178°; O1-C2-Si3-O4 64°; C2-Si3-O4-C5 -69°; Si3-O4-C5-C6 -170°; O4-C5-C6-C7 71°", "energy_above_the_lowest_kcal_per_mol": 0.54}
{"conformer": "5", "shape": "H10-O1-C2-Si3 179°; O1-C2-Si3-O4 62°; C2-Si3-O4-C5 -70°; Si3-O4-C5-C6 -172°; O4-C5-C6-C7 -168°", "energy_above_the_lowest_kcal_per_mol": 0.78}

COC1(N[C@H](C(C)=O)[C@]2(C)CCCCCN2)CCCC1

{"conformer": "1", "shape": "C1-O2-C3-N4 -71°; O2-C3-N4-C5 -71°; C3-N4-C5-C6 -88°; N4-C5-C6-C7 143°; N4-C5-C9-C10 -74°", "energy_above_the_lowest_kcal_per_mol": 0.00}
{"conformer": "2", "shape": "C1-O2-C3-N4 77°; O2-C3-N4-C5 51°; C3-N4-C5-C6 -81°; N4-C5-C6-C7 132°; N4-C5-C9-C10 176°", "energy_above_the_lowest_kcal_per_mol": 1.58}
{"conformer": "3", "shape": "C1-O2-C3-N4 -70°; O2-C3-N4-C5 -75°; C3-N4-C5-C6 -89°; N4-C5-C6-C7 142°; N4-C5-C9-C10 61°", "energy_above_the_lowest_kcal_per_mol": 1.95}
{"conformer": "4", "shape": "C1-O2-C3-N4 69°; O2-C3-N4-C5 171°; C3-N4-C5-C6 -90°; N4-C5-C6-C7 -24°; N4-C5-C9-C10 69°; hydrogen bond N16-H···O8 2.25 Å", "energy_above_the_lowest_kcal_per_mol": 2.29}
{"conformer": "5", "shape": "C1-O2-C3-N4 -67°; O2-C3-N4-C5 177°; C3-N4-C5-C6 -94°; N4-C5-C6-C7 -33°; N4-C5-C9-C10 -77°", "energy_above_the_lowest_kcal_per_mol": 2.68}